Computed conformers of COc1cc(NC(C)=O)cc2[nH]ccc12 (gas phase, atoms numbered as in the SMILES, hydrogens last, machine-learned potential, ±0.4 kJ/mol):

conformer: shape | energy above the lowest (kJ/mol)
1: C1-O2-C3-C4 0°; C4-C5-N6-C7 -176°; C5-N6-C7-C8 177° | 0.0
2: C1-O2-C3-C4 0°; C4-C5-N6-C7 178°; C5-N6-C7-C8 -177° | 0.3
3: C1-O2-C3-C4 0°; C4-C5-N6-C7 -1°; C5-N6-C7-C8 -177° | 2.3
4: C1-O2-C3-C4 -1°; C4-C5-N6-C7 -124°; C5-N6-C7-C8 -2° | 9.8
5: C1-O2-C3-C4 111°; C4-C5-N6-C7 -179°; C5-N6-C7-C8 -179° | 11.5